Calculated proton affinities (gas phase, 298.15 K, ±2 kJ/mol):

COC(=O)c1cc(N)oc1SC

ion formed                atom  proton affinity (kJ/mol)
COC(=[OH+])c1cc(N)oc1SC   O     907
COC(=O)c1cc([NH3+])oc1SC  N     846

CC(C)(O)C#N

ion formed        atom  proton affinity (kJ/mol)
CC(C)(O)C#[NH+]   N     790
CC(C)([OH2+])C#N  O     732

O=C(CC(F)(F)F)NCC(F)(F)F

ion formed                    atom  proton affinity (kJ/mol)
[OH+]=C(CC(F)(F)F)NCC(F)(F)F  O     823

O=C(C=C(O)c1ccc([N+](=O)[O-])cc1)CF

ion formed                               atom  proton affinity (kJ/mol)
O=[N+]([O-])c1ccc(C(O)=CC(=[OH+])CF)cc1  O     829

CCC#CCC(N)=O

ion formed        atom  proton affinity (kJ/mol)
CCC#CCC(N)=[OH+]  O     886